Calculated bonds broken and formed (gas phase, 298.15 K, bond dissociation enthalpies in kcal/mol, machine-learned potential, ±0.5 kcal/mol)

Nc1cc2ccc(S)cc2o1 + ammonia, N → Nc1ccc2cc(N)oc2c1 + hydrogen sulfide, S
Broken: C-S in Nc1cc2ccc(S)cc2o1 87.7, N-H in ammonia, N 107.2
Formed: C-N in Nc1ccc2cc(N)oc2c1 102.9, S-H in hydrogen sulfide, S 90.9
ΔH = 194.9 - 193.8 = 1.1 kcal/mol